**Electron affinities of radicals (calculated, gas phase, 298.15 K, ±2 kJ/mol)**

radical: anion | electron affinity (kJ/mol)
- [C]#CCNC(=O)C(N)C(C)C: [C-]#CCNC(=O)C(N)C(C)C | 323.3
- C#CC[N]C(=O)C(N)C(C)C: C#CC[N-]C(=O)C(N)C(C)C | 306.4
- C#CCNC(=O)[C](N)C(C)C: C#CCNC(=O)[C-](N)C(C)C | 111.7
- [C]#CCNC(=O)C(N)C=C: [C-]#CCNC(=O)C(N)C=C | 324.6
- C#CC[N]C(=O)C(N)C=C: C#CC[N-]C(=O)C(N)C=C | 313.3
- C#CCNC(=O)[C](N)C=C: C#CCNC(=O)[C-](N)C=C | 142.7
- C#CCNC(=O)C([NH])C=C: C#CCNC(=O)C([NH-])C=C | 171.8
- [C]#CCNC(=O)C(N)C=O: [C-]#CCNC(=O)C(N)C=O | 326.7
- C#CC[N]C(=O)C(N)C=O: C#CC[N-]C(=O)C(N)C=O | 342.6
- C#CCNC(=O)[C](N)C=O: C#CCNC(=O)[C-](N)C=O | 217.5
- [C]#CCNC(=O)C(N)CC: [C-]#CCNC(=O)C(N)CC | 323.5
- C#CC[N]C(=O)C(N)CC: C#CC[N-]C(=O)C(N)CC | 307.8
- C#CCNC(=O)[C](N)CC: C#CCNC(=O)[C-](N)CC | 106.8
- [C]#CCNC(=O)C(N)CN: [C-]#CCNC(=O)C(N)CN | 315.3
- C#CC[N]C(=O)C(N)CN: C#CC[N-]C(=O)C(N)CN | 314.3
- C#CCNC(=O)[C](N)CN: C#CCNC(=O)[C-](N)CN | 114.0
- [C]#CCNC(=O)C(N)CO: [C-]#CCNC(=O)C(N)CO | 331.0
- C#CC[N]C(=O)C(N)CO: C#CC[N-]C(=O)C(N)CO | 338.2
- C#CCNC(=O)[C](N)CO: C#CCNC(=O)[C-](N)CO | 133.4
- [C]#CCNC(=O)C(N)Cc1ccccc1: [C-]#CCNC(=O)C(N)Cc1ccccc1 | 327.4
- C#CC[N]C(=O)C(N)Cc1ccccc1: C#CC[N-]C(=O)C(N)Cc1ccccc1 | 308.8
- C#CCNC(=O)[C](N)Cc1ccccc1: C#CCNC(=O)[C-](N)Cc1ccccc1 | 128.0
- C#CCNC(=O)C([NH])Cc1ccccc1: C#CCNC(=O)C([NH-])Cc1ccccc1 | 174.4
- [C]#CCNC(=O)C(N)F: [C-]#CCNC(=O)C(N)F | 331.4
- C#CC[N]C(=O)C(N)F: C#CC[N-]C(=O)C(N)F | 320.8
- C#CCNC(=O)[C](N)F: C#CCNC(=O)[C-](N)F | 114.0
- [C]#CCNC(=O)C(N)O: [C-]#CCNC(=O)C(N)O | 331.7
- C#CC[N]C(=O)C(N)O: C#CC[N-]C(=O)C(N)O | 329.9
- C#CCNC(=O)[C](N)O: C#CCNC(=O)[C-](N)O | 100.4
- C#CCNC(=O)C([NH])O: C#CCNC(=O)C([NH-])O | 181.3
- C#CCNC(=O)C(N)[O]: C#CCNC(=O)C(N)[O-] | 268.5
- [C]#CCNC(=O)C(N)SC: [C-]#CCNC(=O)C(N)SC | 328.3
- C#CC[N]C(=O)C(N)SC: C#CC[N-]C(=O)C(N)SC | 314.2
- C#CCNC(=O)[C](N)SC: C#CCNC(=O)[C-](N)SC | 134.1
- [C]#CCNC(=O)C(N)[N+](=O)[O-]: [C-]#CCNC(=O)C(N)[N+](=O)[O-] | 345.6
- C#CC[N]C(=O)C(N)[N+](=O)[O-]: C#CC[N-]C(=O)C(N)[N+](=O)[O-] | 353.2
- [C]#CCNC(=O)C(N)c1ccccc1: [C-]#CCNC(=O)C(N)c1ccccc1 | 323.9
- C#CC[N]C(=O)C(N)c1ccccc1: C#CC[N-]C(=O)C(N)c1ccccc1 | 320.7
- C#CCNC(=O)[C](N)c1ccccc1: C#CCNC(=O)[C-](N)c1ccccc1 | 136.7
- C#CCNC(=O)C([NH])c1ccccc1: C#CCNC(=O)C([NH-])c1ccccc1 | 180.1